Tautomers (computed, gas phase, 298.15 K, ±1 to 2 kJ/mol):

tautomer A	tautomer B	ΔH (A to B) (kJ/mol)	ΔG (A to B) (kJ/mol)
N#CCC1CC1=O	N#CCC1=C(O)C1	89	87
N#CCC1CC1=O	N#CCC1C=C1O	82	82
N#Cc1ccc(C2CC2=O)cc1	N#Cc1ccc(C2=C(O)C2)cc1	67	66
N#Cc1ccc(C2CC2=O)cc1	N#Cc1ccc(C2C=C2O)cc1	79	79
NC(=O)C1CC1=O	N=C(O)C1=C(O)C1	134	134
NC(=O)C1CC1=O	N=C(O)C1C=C1O	134	135
NC(=O)C1CC1=O	NC(O)=C1CC1=O	98	96
NC(=O)C1CC1=O	N=C(O)C1CC1=O	59	60
NC1CC1=O	NC1=CC1O	46	45
NC1CC1=O	NC1C=C1O	75	74
NC1CC1=O	NC1=C(O)C1	81	78
NC1CC1=O	N=C1CC1O	25	25
NCC1CC1=O	NCC1=C(O)C1	93	90
NCC1CC1=O	NCC1C=C1O	94	92
Nc1ccc(C2CC2=O)cc1	Nc1ccc(C2C=C2O)cc1	85	84
Nc1ccc(C2CC2=O)cc1	Nc1ccc(C2=C(O)C2)cc1	72	70
O=C(O)CC1CC1=O	O=C(O)CC1=C(O)C1	76	76
O=C(O)CC1CC1=O	O=C(O)CC1C=C1O	71	74
O=C(O)CC1CC1=O	O=C1CC1C=C(O)O	83	87
O=C(O)CC1CC1=O	OC(O)=CC1C=C1O	187	187
O=C1CC1B(O)O	OB(O)C1C=C1O	104	103
O=C1CC1B(O)O	OB(O)C1=C(O)C1	74	72
O=C1CC1Br	OC1=CC1Br	60	59
O=C1CC1Br	OC1=C(Br)C1	91	90
O=C1CC1C(F)(F)F	OC1=C(C(F)(F)F)C1	96	93
O=C1CC1C(F)(F)F	OC1=CC1C(F)(F)F	75	74
O=C1CC1C1CC1	OC1=C(C2CC2)C1	85	82
O=C1CC1C1CC1	OC1=CC1C1CC1	93	92
O=C1CC1C1CCC1	OC1=CC1C1CCC1	93	92
O=C1CC1C1CCC1	OC1=C(C2CCC2)C1	88	85